# Calculated bond strengths (gas phase, 298.15 K, machine-learned potential, ±1.9 kJ/mol)

## C=C(C)C=CC=C=O

bond	radicals formed	bond dissociation enthalpy (kJ/mol)
C-C	C=[C]C=CC=C=O + methyl radical ([CH3])	372
C-C	C=[C]C + [CH]=CC=C=O	482
C-C	[CH]=CC(=C)C + [CH]=C=O	452
C-H	[CH]=C(C)C=CC=C=O + hydrogen atom ([H])	472
C-H	[CH2]C(=C)C=CC=C=O + hydrogen atom ([H])	380
C-H	C=C(C)[C]=CC=C=O + hydrogen atom ([H])	442
C-H	C=C(C)C=[C]C=C=O + hydrogen atom ([H])	444
C-H	C=C(C)C=C[C]=C=O + hydrogen atom ([H])	389

## C=CCC=CC=C=O

bond	radicals formed	bond dissociation enthalpy (kJ/mol)
C-C	vinyl radical ([CH]=C) + [CH2]C=CC=C=O	342
C-C	allyl radical ([CH2]C=C) + [CH]=CC=C=O	365
C-C	[CH]=CCC=C + [CH]=C=O	449
C-H	[CH]=CCC=CC=C=O + hydrogen atom ([H])	465
C-H	C=[C]CC=CC=C=O + hydrogen atom ([H])	452
C-H	C=C[CH]C=CC=C=O + hydrogen atom ([H])	312
C-H	C=CC[C]=CC=C=O + hydrogen atom ([H])	458
C-H	C=CCC=[C]C=C=O + hydrogen atom ([H])	443
C-H	C=CCC=C[C]=C=O + hydrogen atom ([H])	396

## CC(=O)C=CC=C=O

bond	radicals formed	bond dissociation enthalpy (kJ/mol)
C-C	methyl radical ([CH3]) + O=[C]C=CC=C=O	353
C-C	acetyl radical (C[C]=O) + [CH]=CC=C=O	416
C-C	[CH]=CC(C)=O + [CH]=C=O	457
C-H	[CH2]C(=O)C=CC=C=O + hydrogen atom ([H])	401
C-H	CC(=O)[C]=CC=C=O + hydrogen atom ([H])	468
C-H	CC(=O)C=[C]C=C=O + hydrogen atom ([H])	452
C-H	CC(=O)C=C[C]=C=O + hydrogen atom ([H])	415

## CC(=O)CC=CC=C=O

bond	radicals formed	bond dissociation enthalpy (kJ/mol)
C-C	methyl radical ([CH3]) + O=[C]CC=CC=C=O	355
C-C	acetyl radical (C[C]=O) + [CH2]C=CC=C=O	273
C-C	[CH2]C(C)=O + [CH]=CC=C=O	403
C-C	[CH]=CCC(C)=O + [CH]=C=O	450
C-H	[CH2]C(=O)CC=CC=C=O + hydrogen atom ([H])	403
C-H	CC(=O)[CH]C=CC=C=O + hydrogen atom ([H])	320
C-H	CC(=O)C[C]=CC=C=O + hydrogen atom ([H])	460
C-H	CC(=O)CC=[C]C=C=O + hydrogen atom ([H])	450
C-H	CC(=O)CC=C[C]=C=O + hydrogen atom ([H])	398

## CC(=O)OC=CC=C=O

bond	radicals formed	bond dissociation enthalpy (kJ/mol)
C-C	methyl radical ([CH3]) + O=[C]OC=CC=C=O	401
C-O	acetyl radical (C[C]=O) + [O]C=CC=C=O	274
C-O	CC([O])=O + [CH]=CC=C=O	426
C-C	[CH]=COC(C)=O + [CH]=C=O	461
C-H	[CH2]C(=O)OC=CC=C=O + hydrogen atom ([H])	410
C-H	CC(=O)O[C]=CC=C=O + hydrogen atom ([H])	487
C-H	CC(=O)OC=[C]C=C=O + hydrogen atom ([H])	455
C-H	CC(=O)OC=C[C]=C=O + hydrogen atom ([H])	396

## CC=CC=C=O

bond	radicals formed	bond dissociation enthalpy (kJ/mol)
C-C	methyl radical ([CH3]) + [CH]=CC=C=O	428
C-C	[CH]=CC + [CH]=C=O	448
C-H	[CH2]C=CC=C=O + hydrogen atom ([H])	349
C-H	C[C]=CC=C=O + hydrogen atom ([H])	457
C-H	CC=[C]C=C=O + hydrogen atom ([H])	444
C-H	CC=C[C]=C=O + hydrogen atom ([H])	394